Conformers, calculated (gas phase, atoms numbered as in the SMILES, hydrogens last, machine-learned potential, ±0.4 kJ/mol):

**CC(=O)NCCC(N)=O**

conformer	shape	energy above the lowest (kJ/mol)
1	C1-C2-N4-C5 -174°; C2-N4-C5-C6 80°; N4-C5-C6-C7 62°; C5-C6-C7-N8 -175°; C6-C7-N8-H18 6°	0.0
2	C1-C2-N4-C5 -172°; C2-N4-C5-C6 79°; N4-C5-C6-C7 63°; C5-C6-C7-N8 -178°; C6-C7-N8-H18 5°	0.2
3	C1-C2-N4-C5 180°; C2-N4-C5-C6 109°; N4-C5-C6-C7 -65°; C5-C6-C7-N8 -21°; C6-C7-N8-H18 177°; hydrogen bond N8-H···O3 1.96 Å	1.7
4	C1-C2-N4-C5 175°; C2-N4-C5-C6 -56°; N4-C5-C6-C7 -46°; C5-C6-C7-N8 112°; C6-C7-N8-H18 -173°	4.9

**CC(=O)NCCC1CC1**

conformer	shape	energy above the lowest (kJ/mol)
1	C1-C2-N4-C5 -177°; C2-N4-C5-C6 79°; N4-C5-C6-C7 -177°; C5-C6-C7-C8 150°	0.0
2	C1-C2-N4-C5 -172°; C2-N4-C5-C6 81°; N4-C5-C6-C7 62°; C5-C6-C7-C8 -88°	0.2
3	C1-C2-N4-C5 -176°; C2-N4-C5-C6 81°; N4-C5-C6-C7 62°; C5-C6-C7-C8 151°	0.8
4	C1-C2-N4-C5 -172°; C2-N4-C5-C6 80°; N4-C5-C6-C7 62°; C5-C6-C7-C8 -158°	1.1
5	C1-C2-N4-C5 176°; C2-N4-C5-C6 -79°; N4-C5-C6-C7 180°; C5-C6-C7-C8 83°	1.2